Isomers of C5H4N2O3S (calculated, isolated molecules, 298.15 K, ±2 kJ/mol):

| isomer | enthalpy above the lowest of these (kJ/mol) |
| --- | --- |
| NC(=O)c1nc(C(=O)O)cs1 | 0.0 |
| NC(=O)c1csc(C(=O)O)n1 | 3.0 |
| CS(=O)(=O)c1cc(C#N)on1 | 370.7 |
| CC(=O)c1nc([N+](=O)[O-])cs1 | 391.4 |
| CC(=O)c1csc([N+](=O)[O-])n1 | 404.3 |